## Computed bond lengths and angles (gas phase, atoms numbered as in the SMILES, hydrogens last)

### CC(=O)NC/C=C/c1ccc(C)cc1

bond	length (Å)
C1-C2	1.509
C2=O3	1.218
C2-N4	1.362
N4-C5	1.453
C5-C6	1.497
C6=C7	1.337
C7-C8	1.467
C8:C9	1.401
C9:C10	1.385
C10:C11	1.399
C11-C12	1.502
C11:C13	1.391
C13:C14	1.392
C14:C8	1.395

angle	value (degrees)
C1-C2-O3	122.0
C1-C2-N4	115.6
O3-C2-N4	122.4
C2-N4-C5	121.2
N4-C5-C6	112.1
C5-C6-C7	123.1
C6-C7-C8	127.0
C7-C8-C9	123.1
C7-C8-C14	119.0
C9-C8-C14	117.8
C8-C9-C10	120.8
C9-C10-C11	121.3
C10-C11-C12	120.6
C10-C11-C13	117.9

### CC(=O)NC/C=C\c1ccc([N+](=O)[O-])cc1

bond	length (Å)
C1-C2	1.508
C2=O3	1.220
C2-N4	1.357
N4-C5	1.453
C5-C6	1.502
C6=C7	1.338
C7-C8	1.476
C8:C9	1.400
C9:C10	1.386
C10:C11	1.387
C11-N12	1.467
N12=O13	1.222
N12-O14	1.223
C11:C15	1.386
C15:C16	1.389
C16:C8	1.399

angle	value (degrees)
C1-C2-O3	122.0
C1-C2-N4	115.8
O3-C2-N4	122.2
C2-N4-C5	122.0
N4-C5-C6	112.7
C5-C6-C7	127.5
C6-C7-C8	127.8
C7-C8-C9	118.6
C7-C8-C16	122.2
C9-C8-C16	119.1
C8-C9-C10	121.1
C9-C10-C11	118.3
C10-C11-N12	118.8
C10-C11-C15	122.2

### CC(=O)O/C=C\CBr

bond	length (Å)
C1-C2	1.495
C2=O3	1.198
C2-O4	1.367
O4-C5	1.377
C5=C6	1.331
C6-C7	1.480
C7-Br8	1.963

angle	value (degrees)
C1-C2-O3	126.5
C1-C2-O4	110.0
O3-C2-O4	123.5
C2-O4-C5	116.9
O4-C5-C6	120.1
C5-C6-C7	124.0
C6-C7-Br8	110.6

### CC(=O)O/C=C\CC1CC1

bond	length (Å)
C1-C2	1.497
C2=O3	1.200
C2-O4	1.360
O4-C5	1.385
C5=C6	1.329
C6-C7	1.497
C7-C8	1.509
C8-C9	1.501
C9-C10	1.507
C10-C8	1.500

angle	value (degrees)
C1-C2-O3	126.0
C1-C2-O4	110.1
O3-C2-O4	123.9
C2-O4-C5	117.1
O4-C5-C6	120.1
C5-C6-C7	126.0
C6-C7-C8	111.6
C7-C8-C9	118.9
C7-C8-C10	119.6
C9-C8-C10	60.3
C8-C9-C10	59.8
C9-C10-C8	59.9

### CC(=O)O/C=C\CCC#N

bond	length (Å)
C1-C2	1.494
C2=O3	1.198
C2-O4	1.368
O4-C5	1.376
C5=C6	1.330
C6-C7	1.499
C7-C8	1.538
C8-C9	1.464
C9#N10	1.156

angle	value (degrees)
C1-C2-O3	126.9
C1-C2-O4	109.9
O3-C2-O4	123.3
C2-O4-C5	116.9
O4-C5-C6	119.3
C5-C6-C7	124.0
C6-C7-C8	112.2
C7-C8-C9	111.9
C8-C9-N10	178.5